# Reaction enthalpies from bond strengths (computed, isolated molecules, 298.15 K, bond dissociation enthalpies in kJ/mol, from a machine-learned potential, ±2 kJ/mol)

C=CCC1CCC=C1Cc1ccccc1 + OO -> C=CCO + OC1CCC=C1Cc1ccccc1
Broken: C-C in C=CCC1CCC=C1Cc1ccccc1 257.5, O-O in OO 209.5
Formed: C-O in C=CCO 331.2, C-O in OC1CCC=C1Cc1ccccc1 344.8
ΔH = 467.0 - 676.0 = -209.0 kJ/mol

COCNC(=O)CC(N)=O + Cl -> NCl + COCNC(=O)CC=O
Broken: N-C in COCNC(=O)CC(N)=O 425.4, Cl-H in Cl 431.1
Formed: N-Cl in NCl 256.4, C-H in COCNC(=O)CC=O 377.2
ΔH = 856.5 - 633.6 = 222.9 kJ/mol